Reaction thermochemistry (computed, gas phase, 298.15 K, ±0.03 eV)

reaction	ΔH (eV)	Gibbs energy of reaction (eV)
OCc1nc2ccc(F)cc2[nH]1 + chlorine, ClCl → OCc1nc2cc(Cl)c(F)cc2[nH]1 + hydrogen chloride, Cl	-1.141	-1.127
OCc1nc2ccc(O)cc2[nH]1 + methane, C → methanol, CO + Cc1nc2ccc(O)cc2[nH]1	0.197	0.099
OCc1nc2ccccc2[nH]1 + nitric acid, O[N+](=O)[O-] → O=[N+]([O-])c1ccc2nc(CO)[nH]c2c1 + water, O	-1.378	-1.327
Oc1ccc2nc(Br)[nH]c2c1 + chlorine, ClCl → Oc1cc(Cl)c2nc(Br)[nH]c2c1 + hydrogen chloride, Cl	-1.200	-1.179
Oc1ccc2nc(Cc3ccccc3)[nH]c2c1 + nitric acid, O[N+](=O)[O-] → O=[N+]([O-])c1ccccc1Cc1nc2ccc(O)cc2[nH]1 + water, O	-1.316	-1.221
Oc1ccc2nc(Cl)[nH]c2c1 + nitric acid, O[N+](=O)[O-] → O=[N+]([O-])c1c(O)ccc2nc(Cl)[nH]c12 + water, O	-1.554	-1.450